Conformers, computed (isolated molecules, atoms numbered as in the SMILES, hydrogens last, ±0.004 eV)

C=C[C@@H](Cc1ccccc1)C[C@@H](C=C)C1CCC1:

conformer: shape | ΔE (eV)
1: C1-C2-C3-C4 117°; C2-C3-C4-C5 -175°; C3-C4-C5-C6 71°; C2-C3-C11-C12 64°; C3-C11-C12-C13 61° | 0.000
2: C1-C2-C3-C4 -110°; C2-C3-C4-C5 -58°; C3-C4-C5-C6 -75°; C2-C3-C11-C12 70°; C3-C11-C12-C13 66° | 0.015
3: C1-C2-C3-C4 114°; C2-C3-C4-C5 -65°; C3-C4-C5-C6 -77°; C2-C3-C11-C12 64°; C3-C11-C12-C13 62° | 0.022
4: C1-C2-C3-C4 106°; C2-C3-C4-C5 -171°; C3-C4-C5-C6 71°; C2-C3-C11-C12 70°; C3-C11-C12-C13 -73° | 0.050
5: C1-C2-C3-C4 -109°; C2-C3-C4-C5 -60°; C3-C4-C5-C6 102°; C2-C3-C11-C12 68°; C3-C11-C12-C13 61° | 0.074

C=C[C@@H](Cc1ccccc1)C[C@H](C=C)C1CCC1:

1: C1-C2-C3-C4 115°; C2-C3-C4-C5 -175°; C3-C4-C5-C6 68°; C2-C3-C11-C12 62°; C3-C11-C12-C13 -177° | 0.000
2: C1-C2-C3-C4 -121°; C2-C3-C4-C5 72°; C3-C4-C5-C6 102°; C2-C3-C11-C12 172°; C3-C11-C12-C13 -60° | 0.013
3: C1-C2-C3-C4 106°; C2-C3-C4-C5 62°; C3-C4-C5-C6 92°; C2-C3-C11-C12 63°; C3-C11-C12-C13 -168° | 0.034
4: C1-C2-C3-C4 115°; C2-C3-C4-C5 -65°; C3-C4-C5-C6 107°; C2-C3-C11-C12 163°; C3-C11-C12-C13 -71° | 0.035
5: C1-C2-C3-C4 112°; C2-C3-C4-C5 61°; C3-C4-C5-C6 95°; C2-C3-C11-C12 172°; C3-C11-C12-C13 -64° | 0.038

C=C[C@@H](Cc1ccccc1)C[C@H](C=C)[N+](=O)[O-]:

1: C1-C2-C3-C4 125°; C2-C3-C4-C5 -177°; C3-C4-C5-C6 68°; C2-C3-C11-C12 65°; C3-C11-C12-C13 179° | 0.000
2: C1-C2-C3-C4 124°; C2-C3-C4-C5 -64°; C3-C4-C5-C6 100°; C2-C3-C11-C12 65°; C3-C11-C12-C13 179° | 0.013
3: C1-C2-C3-C4 125°; C2-C3-C4-C5 -179°; C3-C4-C5-C6 -114°; C2-C3-C11-C12 63°; C3-C11-C12-C13 -180° | 0.053
4: C1-C2-C3-C4 -109°; C2-C3-C4-C5 -59°; C3-C4-C5-C6 101°; C2-C3-C11-C12 68°; C3-C11-C12-C13 -179° | 0.065
5: C1-C2-C3-C4 -3°; C2-C3-C4-C5 -179°; C3-C4-C5-C6 60°; C2-C3-C11-C12 -77°; C3-C11-C12-C13 -179° | 0.073

C=C[C@@H](C#CC)C[C@@H](Cl)C=C:

1: C1-C2-C3-C4 126°; C2-C3-C7-C8 60°; C3-C7-C8-Cl9 62°; C7-C8-C10-C11 120° | 0.000
2: C1-C2-C3-C4 -126°; C2-C3-C7-C8 177°; C3-C7-C8-Cl9 175°; C7-C8-C10-C11 118° | 0.025
3: C1-C2-C3-C4 126°; C2-C3-C7-C8 60°; C3-C7-C8-Cl9 62°; C7-C8-C10-C11 0° | 0.032
4: C1-C2-C3-C4 -4°; C2-C3-C7-C8 174°; C3-C7-C8-Cl9 167°; C7-C8-C10-C11 -10° | 0.059
5: C1-C2-C3-C4 -4°; C2-C3-C7-C8 -55°; C3-C7-C8-Cl9 172°; C7-C8-C10-C11 130° | 0.069

C=C[C@@H](Cl)C[C@H](C#CC)C=C:

1: C1-C2-C3-Cl4 119°; C2-C3-C5-C6 176°; C3-C5-C6-C7 -60°; C5-C6-C10-C11 120° | 0.000
2: C1-C2-C3-Cl4 118°; C2-C3-C5-C6 175°; C3-C5-C6-C7 -61°; C5-C6-C10-C11 120° | 0.000
3: C1-C2-C3-Cl4 118°; C2-C3-C5-C6 176°; C3-C5-C6-C7 -58°; C5-C6-C10-C11 0° | 0.050
4: C1-C2-C3-Cl4 -124°; C2-C3-C5-C6 175°; C3-C5-C6-C7 -58°; C5-C6-C10-C11 -114° | 0.054
5: C1-C2-C3-Cl4 -3°; C2-C3-C5-C6 171°; C3-C5-C6-C7 -59°; C5-C6-C10-C11 -2° | 0.075

C=C[C@@H](Cl)C[C@H](C=C)C(=C)C:

1: C1-C2-C3-Cl4 118°; C2-C3-C5-C6 177°; C3-C5-C6-C7 -63°; C5-C6-C7-C8 115°; C5-C6-C9-C10 16° | 0.000
2: C1-C2-C3-Cl4 -4°; C2-C3-C5-C6 171°; C3-C5-C6-C7 -64°; C5-C6-C7-C8 115°; C5-C6-C9-C10 16° | 0.030
3: C1-C2-C3-Cl4 118°; C2-C3-C5-C6 176°; C3-C5-C6-C7 -63°; C5-C6-C7-C8 117°; C5-C6-C9-C10 -121° | 0.031
4: C1-C2-C3-Cl4 -124°; C2-C3-C5-C6 175°; C3-C5-C6-C7 -63°; C5-C6-C7-C8 117°; C5-C6-C9-C10 -121° | 0.065
5: C1-C2-C3-Cl4 -113°; C2-C3-C5-C6 72°; C3-C5-C6-C7 -178°; C5-C6-C7-C8 -3°; C5-C6-C9-C10 -124° | 0.068